**Bond dissociation enthalpies (computed, gas phase, 298.15 K, machine-learned potential, ±1.9 kJ/mol)**

CN=C(CCF)OC

bond	radicals formed	bond dissociation enthalpy (kJ/mol)
C-O	CN=C([O])CCF + [CH3] (methyl radical)	298
C-N	[CH3] (methyl radical) + COC(=[N])CCF	331
C-C	[CH2]C(=NC)OC + [CH2]F	354
C-H	[CH2]N=C(CCF)OC + [H] (hydrogen atom)	375
C-C	CN=[C]OC + [CH2]CF	392
C-H	CN=C([CH]CF)OC + [H] (hydrogen atom)	395
C-O	CN=[C]CCF + C[O] (methoxy radical)	396
C-H	[CH2]OC(CCF)=NC + [H] (hydrogen atom)	414
C-H	CN=C(C[CH]F)OC + [H] (hydrogen atom)	418
C-F	[CH2]CC(=NC)OC + [F] (fluorine atom)	473

CN=C(CCN)OC

bond	radicals formed	bond dissociation enthalpy (kJ/mol)
C-O	CN=C([O])CCN + [CH3] (methyl radical)	299
C-C	[CH2]C(=NC)OC + [CH2]N	317
C-N	[CH3] (methyl radical) + COC(=[N])CCN	328
C-N	[CH2]CC(=NC)OC + [NH2] (amino radical)	363
C-H	[CH2]N=C(CCN)OC + [H] (hydrogen atom)	375
C-H	CN=C(C[CH]N)OC + [H] (hydrogen atom)	384
C-H	CN=C([CH]CN)OC + [H] (hydrogen atom)	390
C-C	CN=[C]OC + [CH2]CN	393
C-O	CN=[C]CCN + C[O] (methoxy radical)	395
C-H	[CH2]OC(CCN)=NC + [H] (hydrogen atom)	413
N-H	CN=C(CC[NH])OC + [H] (hydrogen atom)	419

CN=C(CCO)B(O)O

bond	radicals formed	bond dissociation enthalpy (kJ/mol)
C-N	[CH3] (methyl radical) + [N]=C(CCO)B(O)O	294
C-C	[CH2]C(=NC)B(O)O + [CH2]O	312
C-C	CN=[C]B(O)O + [CH2]CO	353
C-H	[CH2]N=C(CCO)B(O)O + [H] (hydrogen atom)	357
C-H	CN=C([CH]CO)B(O)O + [H] (hydrogen atom)	369
C-H	CN=C(C[CH]O)B(O)O + [H] (hydrogen atom)	391
C-O	[CH2]CC(=NC)B(O)O + [OH] (hydroxyl radical)	396
C-B	CN=[C]CCO + O[B]O	410
O-H	CN=C(CC[O])B(O)O + [H] (hydrogen atom)	440
O-H	CN=C(CCO)B([O])O + [H] (hydrogen atom)	449
B-O	CN=C([B]O)CCO + [OH] (hydroxyl radical)	621

CN=C(CCO)OC

bond	radicals formed	bond dissociation enthalpy (kJ/mol)
C-O	CN=C([O])CCO + [CH3] (methyl radical)	293
C-N	[CH3] (methyl radical) + COC(=[N])CCO	328
C-C	[CH2]C(=NC)OC + [CH2]O	338
C-H	[CH2]N=C(CCO)OC + [H] (hydrogen atom)	377
C-H	CN=C([CH]CO)OC + [H] (hydrogen atom)	390
C-O	CN=[C]CCO + C[O] (methoxy radical)	392
C-H	CN=C(C[CH]O)OC + [H] (hydrogen atom)	396
C-C	CN=[C]OC + [CH2]CO	396
C-O	[CH2]CC(=NC)OC + [OH] (hydroxyl radical)	401
C-H	[CH2]OC(CCO)=NC + [H] (hydrogen atom)	414
O-H	CN=C(CC[O])OC + [H] (hydrogen atom)	445

CN=C(CF)C1CC1

bond	radicals formed	bond dissociation enthalpy (kJ/mol)
C-N	[CH3] (methyl radical) + [N]=C(CF)C1CC1	308
C-C	CN=[C]C1CC1 + [CH2]F	358
C-H	[CH2]N=C(CF)C1CC1 + [H] (hydrogen atom)	364
C-H	CN=C([CH]F)C1CC1 + [H] (hydrogen atom)	366
C-C	CN=[C]CF + [CH]1CC1	406
C-H	CN=C(CF)[C]1CC1 + [H] (hydrogen atom)	411
C-F	[CH2]C(=NC)C1CC1 + [F] (fluorine atom)	415
C-H	CN=C(CF)C1[CH]C1 + [H] (hydrogen atom)	456

CN=C(CN)CC(C)=O

bond	radicals formed	bond dissociation enthalpy (kJ/mol)
C-N	[CH3] (methyl radical) + CC(=O)CC(=[N])CN	307
C-C	[CH2]C(CN)=NC + C[C]=O (acetyl radical)	310
C-H	CN=C([CH]N)CC(C)=O + [H] (hydrogen atom)	318
C-N	[CH2]C(CC(C)=O)=NC + [NH2] (amino radical)	321
C-C	CN=[C]CC(C)=O + [CH2]N	337
C-C	CN=[C]CN + [CH2]C(C)=O	339
C-C	CN=C(CN)C[C]=O + [CH3] (methyl radical)	356
C-H	[CH2]N=C(CN)CC(C)=O + [H] (hydrogen atom)	367
C-H	CN=C([CH]C(C)=O)CN + [H] (hydrogen atom)	389
C-H	[CH2]C(=O)CC(CN)=NC + [H] (hydrogen atom)	404
N-H	CN=C(C[NH])CC(C)=O + [H] (hydrogen atom)	426